**Conformers (calculated, gas phase, atoms numbered as in the SMILES, hydrogens last, ±0.1 kcal/mol)**

CC(C)(CCl)C[P@@](CO)c1ccc2nc(C(C)(C)C)oc2c1:

conformer: shape | ΔE (kcal/mol)
1: C1-C2-C4-Cl5 -180°; C1-C2-C6-P7 -57°; C2-C6-P7-C8 99°; C6-P7-C8-O9 48°; P7-C8-O9-H35 58° | 0.00
2: C1-C2-C4-Cl5 63°; C1-C2-C6-P7 -179°; C2-C6-P7-C8 168°; C6-P7-C8-O9 52°; P7-C8-O9-H35 62° | 0.27
3: C1-C2-C4-Cl5 -60°; C1-C2-C6-P7 -55°; C2-C6-P7-C8 96°; C6-P7-C8-O9 48°; P7-C8-O9-H35 60° | 0.72
4: C1-C2-C4-Cl5 -63°; C1-C2-C6-P7 55°; C2-C6-P7-C8 168°; C6-P7-C8-O9 51°; P7-C8-O9-H35 64° | 1.13
5: C1-C2-C4-Cl5 58°; C1-C2-C6-P7 176°; C2-C6-P7-C8 108°; C6-P7-C8-O9 -83°; P7-C8-O9-H35 83° | 1.26

OCc1ccc(/N=C\c2ccncn2)cc1:

1: H17-O1-C2-C3 54°; O1-C2-C3-C4 -120°; C5-C6-N7-C8 -120°; N7-C8-C9-C10 31° | 0.00
2: H17-O1-C2-C3 56°; O1-C2-C3-C4 62°; C5-C6-N7-C8 -115°; N7-C8-C9-C10 27° | 0.08
3: H17-O1-C2-C3 -171°; O1-C2-C3-C4 32°; C5-C6-N7-C8 -116°; N7-C8-C9-C10 28° | 0.70
4: H17-O1-C2-C3 176°; O1-C2-C3-C4 -73°; C5-C6-N7-C8 116°; N7-C8-C9-C10 -28° | 0.78

C#CC[C@H]1CC[C@H](C(=O)O)CC1:

1: C2-C3-C4-C5 176°; C6-C7-C8-O9 -16°; C7-C8-O10-H22 178°; C3 on C4 equatorial; C8 on C7 equatorial | 0.00
2: C2-C3-C4-C5 62°; C6-C7-C8-O9 -15°; C7-C8-O10-H22 178°; C3 on C4 equatorial; C8 on C7 equatorial | 0.09
3: C2-C3-C4-C5 -62°; C6-C7-C8-O9 -16°; C7-C8-O10-H22 178°; C3 on C4 equatorial; C8 on C7 equatorial | 0.09
4: C2-C3-C4-C5 175°; C6-C7-C8-O9 117°; C7-C8-O10-H22 180°; C3 on C4 equatorial; C8 on C7 equatorial | 0.65
5: C2-C3-C4-C5 -62°; C6-C7-C8-O9 117°; C7-C8-O10-H22 180°; C3 on C4 equatorial; C8 on C7 equatorial | 0.75